# Proton affinities, calculated (isolated molecules, 298.15 K, from a machine-learned potential, ±0.6 kcal/mol)

## OC(C1CCCCC1)C1CCN1

ion formed,atom,proton affinity (kcal/mol)
OC(C1CCCCC1)C1CC[NH2+]1,N,233.9

## CSCc1cnoc1

ion formed,atom,proton affinity (kcal/mol)
CSCc1c[nH+]oc1,N,205.3
C[SH+]Cc1cnoc1,S,194.8

## CSCOC(=O)NCC(C)C

ion formed,atom,proton affinity (kcal/mol)
CSCOC(=[OH+])NCC(C)C,O,213.8
C[SH+]COC(=O)NCC(C)C,S,201.7
CSC[OH+]C(=O)NCC(C)C,O,186.7

## COc1csc2ccc(S(N)(=O)=O)nc12

ion formed,atom,proton affinity (kcal/mol)
COc1csc2ccc(S(N)(=O)=O)[nH+]c12,N,223.9
COc1csc2ccc(S(N)(=O)=[OH+])nc12,O,204.3
C[OH+]c1csc2ccc(S(N)(=O)=O)nc12,O,187.4

## O=C(O)c1cccc2ccc(F)cc12

ion formed,atom,proton affinity (kcal/mol)
OC(=[OH+])c1cccc2ccc(F)cc12,O,198.8

## C=CCC(=O)c1cccc(OC(C)=O)c1

ion formed,atom,proton affinity (kcal/mol)
C=CCC(=[OH+])c1cccc(OC(C)=O)c1,O,210.7
C=CCC(=O)c1cccc(OC(C)=[OH+])c1,O,196.5
C=CCC(=O)c1cccc([OH+]C(C)=O)c1,O,180.7